Calculated dissociation curves (gas phase, molecules kept rigid in the shapes that they have in contact, zero with the same shapes far apart, machine-learned potential, ±0.4 kJ/mol)

N/N=C/CCl and fluorobenzene, Fc1ccccc1, Cl···C

| distance (Å) | interaction energy (kJ/mol) |
| --- | --- |
| 3.46 | -16 |
| 3.66 | -21 |
| 3.86 | -22 |
| 4.06 | -21 |
| 4.26 | -19 |
| 4.56 | -16 |
| 4.86 | -14 |
| 5.36 | -10 |
| 5.86 | -7 |
| 6.86 | -3 |
| 7.86 | -1 |
| 9.86 | 0 |

C[S@@](=O)CC=S and bromomethane, CBr, S···Br

| distance (Å) | interaction energy (kJ/mol) |
| --- | --- |
| 3.87 | -15 |
| 4.07 | -22 |
| 4.27 | -23 |
| 4.47 | -22 |
| 4.67 | -20 |
| 4.97 | -16 |
| 5.27 | -12 |
| 5.77 | -7 |
| 6.27 | -5 |
| 7.27 | -2 |
| 8.27 | -1 |
| 10.27 | 0 |

CC#CC(F)F and acetonitrile, CC#N, C···C

| distance (Å) | interaction energy (kJ/mol) |
| --- | --- |
| 3.03 | -12 |
| 3.23 | -21 |
| 3.43 | -23 |
| 3.63 | -22 |
| 3.83 | -20 |
| 4.13 | -16 |
| 4.43 | -13 |
| 4.93 | -9 |
| 5.43 | -6 |
| 6.43 | -3 |
| 7.43 | -2 |
| 9.43 | -1 |